Tautomers, calculated (gas phase, 298.15 K, ±0.02 to 0.04 eV)

tautomer A: tautomer B | ΔH (A to B) (eV) | ΔG (A to B) (eV)
C=C(C)CC(C)c1nc(N(C)CNC(=C)O)ncc1S(C)(=O)=O: C=C(C)CC(C)c1nc(N(C)CNC(C)=O)ncc1S(C)(=O)=O | -1.104 | -1.185
C=C(C)CC(C)=C1NC(N(C)CNC(C)=O)=NC=C1S(C)(=O)=O: C=C(C)CC(C)c1nc(N(C)CNC(C)=O)ncc1S(C)(=O)=O | -0.956 | -1.009
C=C(C)CC(C)c1nc(N(C)CN=C(C)O)ncc1S(C)(=O)=O: C=C(C)CC(C)c1nc(N(C)CNC(C)=O)ncc1S(C)(=O)=O | -0.739 | -0.783
C=C(C)CC(C)=C1N=C(N(C)CN=C(C)O)NC=C1S(C)(=O)=O: C=C(C)CC(C)c1nc(N(C)CNC(C)=O)ncc1S(C)(=O)=O | -1.731 | -1.728
NCCN=C(O)OCCN: NCCNC(=O)OCCN | -0.767 | -0.811